Calculated reaction energies (isolated molecules, 298.15 K, from a machine-learned potential, ±0.6 kcal/mol)

{"reaction": "CSc1cn[nH]n1 + O[N+](=O)[O-] = CSc1n[nH]nc1[N+](=O)[O-] + O", "type": "nitration of the aromatic ring with nitric acid", "delta_h_kcal_per_mol": -23.9, "delta_g_kcal_per_mol": -22.1}
{"reaction": "CSc1cn[nH]n1 + OO = CS(=O)c1cn[nH]n1 + O", "type": "oxidation of the sulfur atom with hydrogen peroxide", "delta_h_kcal_per_mol": -47.6, "delta_g_kcal_per_mol": -46.1}
{"reaction": "CSc1cn[nH]n1 + ClCl = ClCSc1cn[nH]n1 + Cl", "type": "chlorination of a saturated carbon", "delta_h_kcal_per_mol": -25.7, "delta_g_kcal_per_mol": -25.1}
{"reaction": "CSc1cn[nH]n1 + ClCl = CSc1n[nH]nc1Cl + Cl", "type": "chlorination of the aromatic ring", "delta_h_kcal_per_mol": -26.1, "delta_g_kcal_per_mol": -25.6}
{"reaction": "CSc1cncnn1 + ClCl = ClCSc1cncnn1 + Cl", "type": "chlorination of a saturated carbon", "delta_h_kcal_per_mol": -24.6, "delta_g_kcal_per_mol": -24.0}
{"reaction": "CSc1cncnn1 + ClCl = CSc1nncnc1Cl + Cl", "type": "chlorination of the aromatic ring", "delta_h_kcal_per_mol": -30.6, "delta_g_kcal_per_mol": -29.8}
{"reaction": "CSc1cncnn1 + ClCl = CSc1cnc(Cl)nn1 + Cl", "type": "chlorination of the aromatic ring", "delta_h_kcal_per_mol": -28.0, "delta_g_kcal_per_mol": -27.5}
{"reaction": "CSc1cncnn1 + OO = CS(=O)c1cncnn1 + O", "type": "oxidation of the sulfur atom with hydrogen peroxide", "delta_h_kcal_per_mol": -46.0, "delta_g_kcal_per_mol": -44.7}
{"reaction": "CSc1cncnn1 + O[N+](=O)[O-] = CSc1cnc([N+](=O)[O-])nn1 + O", "type": "nitration of the aromatic ring with nitric acid", "delta_h_kcal_per_mol": -22.2, "delta_g_kcal_per_mol": -21.0}
{"reaction": "CSc1cncnn1 + O[N+](=O)[O-] = CSc1nncnc1[N+](=O)[O-] + O", "type": "nitration of the aromatic ring with nitric acid", "delta_h_kcal_per_mol": -22.6, "delta_g_kcal_per_mol": -20.9}
{"reaction": "CSc1cnn(C)n1 + OO = Cn1ncc(S(C)=O)n1 + O", "type": "oxidation of the sulfur atom with hydrogen peroxide", "delta_h_kcal_per_mol": -48.2, "delta_g_kcal_per_mol": -46.6}
{"reaction": "CSc1cnn(C)n1 + O[N+](=O)[O-] = CSc1nn(C)nc1[N+](=O)[O-] + O", "type": "nitration of the aromatic ring with nitric acid", "delta_h_kcal_per_mol": -25.2, "delta_g_kcal_per_mol": -23.4}
{"reaction": "CSc1cnn(C)n1 + ClCl = CSc1nn(C)nc1Cl + Cl", "type": "chlorination of the aromatic ring", "delta_h_kcal_per_mol": -26.4, "delta_g_kcal_per_mol": -25.9}
{"reaction": "CSc1cnn(C)n1 + ClCl = CSc1cnn(CCl)n1 + Cl", "type": "chlorination of a saturated carbon", "delta_h_kcal_per_mol": -26.6, "delta_g_kcal_per_mol": -25.5}
{"reaction": "CSc1cnn(C)n1 + ClCl = Cn1ncc(SCCl)n1 + Cl", "type": "chlorination of a saturated carbon", "delta_h_kcal_per_mol": -26.3, "delta_g_kcal_per_mol": -25.5}
{"reaction": "CSc1cnn[nH]1 + ClCl = ClCSc1cnn[nH]1 + Cl", "type": "chlorination of a saturated carbon", "delta_h_kcal_per_mol": -27.6, "delta_g_kcal_per_mol": -27.0}
{"reaction": "CSc1cnn[nH]1 + OO = CS(=O)c1cnn[nH]1 + O", "type": "oxidation of the sulfur atom with hydrogen peroxide", "delta_h_kcal_per_mol": -49.1, "delta_g_kcal_per_mol": -47.6}
{"reaction": "CSc1cnn[nH]1 + O[N+](=O)[O-] = CSc1[nH]nnc1[N+](=O)[O-] + O", "type": "nitration of the aromatic ring with nitric acid", "delta_h_kcal_per_mol": -24.3, "delta_g_kcal_per_mol": -22.7}
{"reaction": "CSc1cnn[nH]1 + ClCl = CSc1[nH]nnc1Cl + Cl", "type": "chlorination of the aromatic ring", "delta_h_kcal_per_mol": -27.2, "delta_g_kcal_per_mol": -26.7}
{"reaction": "CSc1cnncc1O + OO = CS(=O)c1cnncc1O + O", "type": "oxidation of the sulfur atom with hydrogen peroxide", "delta_h_kcal_per_mol": -52.2, "delta_g_kcal_per_mol": -50.1}
{"reaction": "CSc1cnncc1O + O[N+](=O)[O-] = CSc1c(O)cnnc1[N+](=O)[O-] + O", "type": "nitration of the aromatic ring with nitric acid", "delta_h_kcal_per_mol": -24.2, "delta_g_kcal_per_mol": -22.7}
{"reaction": "CSc1cnncc1O + ClCl = CSc1c(O)cnnc1Cl + Cl", "type": "chlorination of the aromatic ring", "delta_h_kcal_per_mol": -29.1, "delta_g_kcal_per_mol": -28.3}
{"reaction": "CSc1cnncc1O + ClCl = CSc1cnnc(Cl)c1O + Cl", "type": "chlorination of the aromatic ring", "delta_h_kcal_per_mol": -28.1, "delta_g_kcal_per_mol": -27.5}
{"reaction": "CSc1cnncc1O + ClCl = Oc1cnncc1SCCl + Cl", "type": "chlorination of a saturated carbon", "delta_h_kcal_per_mol": -26.5, "delta_g_kcal_per_mol": -25.6}
{"reaction": "CSc1cnncc1O + O[N+](=O)[O-] = CSc1cnnc([N+](=O)[O-])c1O + O", "type": "nitration of the aromatic ring with nitric acid", "delta_h_kcal_per_mol": -26.2, "delta_g_kcal_per_mol": -24.5}
{"reaction": "CSc1cnoc1Cl + O[N+](=O)[O-] = CSc1c([N+](=O)[O-])noc1Cl + O", "type": "nitration of the aromatic ring with nitric acid", "delta_h_kcal_per_mol": -19.6, "delta_g_kcal_per_mol": -18.1}
{"reaction": "CSc1cnoc1Cl + OO = CS(=O)c1cnoc1Cl + O", "type": "oxidation of the sulfur atom with hydrogen peroxide", "delta_h_kcal_per_mol": -47.6, "delta_g_kcal_per_mol": -46.0}
{"reaction": "CSc1cnoc1Cl + ClCl = ClCSc1cnoc1Cl + Cl", "type": "chlorination of a saturated carbon", "delta_h_kcal_per_mol": -26.8, "delta_g_kcal_per_mol": -25.9}
{"reaction": "CSc1cnoc1Cl + ClCl = CSc1c(Cl)noc1Cl + Cl", "type": "chlorination of the aromatic ring", "delta_h_kcal_per_mol": -26.6, "delta_g_kcal_per_mol": -26.1}
{"reaction": "CSc1conc1C + ClCl = CSc1conc1CCl + Cl", "type": "chlorination of a saturated carbon", "delta_h_kcal_per_mol": -25.5, "delta_g_kcal_per_mol": -24.5}
{"reaction": "CSc1conc1C + OO = Cc1nocc1S(C)=O + O", "type": "oxidation of the sulfur atom with hydrogen peroxide", "delta_h_kcal_per_mol": -48.2, "delta_g_kcal_per_mol": -46.4}
{"reaction": "CSc1conc1C + ClCl = Cc1nocc1SCCl + Cl", "type": "chlorination of a saturated carbon", "delta_h_kcal_per_mol": -27.0, "delta_g_kcal_per_mol": -26.2}
{"reaction": "CSc1conc1C + ClCl = CSc1c(C)noc1Cl + Cl", "type": "chlorination of the aromatic ring", "delta_h_kcal_per_mol": -26.6, "delta_g_kcal_per_mol": -26.1}
{"reaction": "CSc1conc1C + O[N+](=O)[O-] = CSc1c(C)noc1[N+](=O)[O-] + O", "type": "nitration of the aromatic ring with nitric acid", "delta_h_kcal_per_mol": -20.3, "delta_g_kcal_per_mol": -18.6}
{"reaction": "CSc1conn1 + O[N+](=O)[O-] = CSc1nnoc1[N+](=O)[O-] + O", "type": "nitration of the aromatic ring with nitric acid", "delta_h_kcal_per_mol": -18.7, "delta_g_kcal_per_mol": -16.9}
{"reaction": "CSc1conn1 + ClCl = ClCSc1conn1 + Cl", "type": "chlorination of a saturated carbon", "delta_h_kcal_per_mol": -26.6, "delta_g_kcal_per_mol": -25.9}
{"reaction": "CSc1conn1 + OO = CS(=O)c1conn1 + O", "type": "oxidation of the sulfur atom with hydrogen peroxide", "delta_h_kcal_per_mol": -47.7, "delta_g_kcal_per_mol": -46.0}
{"reaction": "CSc1conn1 + ClCl = CSc1nnoc1Cl + Cl", "type": "chlorination of the aromatic ring", "delta_h_kcal_per_mol": -23.7, "delta_g_kcal_per_mol": -23.0}
{"reaction": "CSc1nccnn1 + OO = CS(=O)c1nccnn1 + O", "type": "oxidation of the sulfur atom with hydrogen peroxide", "delta_h_kcal_per_mol": -42.2, "delta_g_kcal_per_mol": -41.0}
{"reaction": "CSc1nccnn1 + ClCl = ClCSc1nccnn1 + Cl", "type": "chlorination of a saturated carbon", "delta_h_kcal_per_mol": -24.8, "delta_g_kcal_per_mol": -24.2}
{"reaction": "CSc1nccnn1 + ClCl = CSc1ncc(Cl)nn1 + Cl", "type": "chlorination of the aromatic ring", "delta_h_kcal_per_mol": -28.2, "delta_g_kcal_per_mol": -27.7}
{"reaction": "CSc1nccnn1 + O[N+](=O)[O-] = CSc1ncc([N+](=O)[O-])nn1 + O", "type": "nitration of the aromatic ring with nitric acid", "delta_h_kcal_per_mol": -24.0, "delta_g_kcal_per_mol": -22.7}
{"reaction": "CSc1nccnn1 + O[N+](=O)[O-] = CSc1nncc([N+](=O)[O-])n1 + O", "type": "nitration of the aromatic ring with nitric acid", "delta_h_kcal_per_mol": -24.2, "delta_g_kcal_per_mol": -23.0}
{"reaction": "CSc1nccnn1 + ClCl = CSc1nncc(Cl)n1 + Cl", "type": "chlorination of the aromatic ring", "delta_h_kcal_per_mol": -30.3, "delta_g_kcal_per_mol": -29.8}
{"reaction": "CSc1ncns1 + O[N+](=O)[O-] = CSc1nc([N+](=O)[O-])ns1 + O", "type": "nitration of the aromatic ring with nitric acid", "delta_h_kcal_per_mol": -21.5, "delta_g_kcal_per_mol": -20.3}
{"reaction": "CSc1ncns1 + OO = CS(=O)c1ncns1 + O", "type": "oxidation of the sulfur atom with hydrogen peroxide", "delta_h_kcal_per_mol": -45.9, "delta_g_kcal_per_mol": -44.5}
{"reaction": "CSc1ncns1 + ClCl = CSc1nc(Cl)ns1 + Cl", "type": "chlorination of the aromatic ring", "delta_h_kcal_per_mol": -27.4, "delta_g_kcal_per_mol": -26.9}
{"reaction": "CSc1ncns1 + ClCl = ClCSc1ncns1 + Cl", "type": "chlorination of a saturated carbon", "delta_h_kcal_per_mol": -24.6, "delta_g_kcal_per_mol": -23.9}
{"reaction": "CSc1ncon1 + ClCl = ClCSc1ncon1 + Cl", "type": "chlorination of a saturated carbon", "delta_h_kcal_per_mol": -24.3, "delta_g_kcal_per_mol": -23.8}
{"reaction": "CSc1ncon1 + OO = CS(=O)c1ncon1 + O", "type": "oxidation of the sulfur atom with hydrogen peroxide", "delta_h_kcal_per_mol": -42.2, "delta_g_kcal_per_mol": -41.1}
{"reaction": "CSc1ncon1 + ClCl = CSc1noc(Cl)n1 + Cl", "type": "chlorination of the aromatic ring", "delta_h_kcal_per_mol": -25.3, "delta_g_kcal_per_mol": -24.8}
{"reaction": "CSc1ncon1 + O[N+](=O)[O-] = CSc1noc([N+](=O)[O-])n1 + O", "type": "nitration of the aromatic ring with nitric acid", "delta_h_kcal_per_mol": -15.2, "delta_g_kcal_per_mol": -14.1}
{"reaction": "CSc1ncsc1C + ClCl = Cc1scnc1SCCl + Cl", "type": "chlorination of a saturated carbon", "delta_h_kcal_per_mol": -27.7, "delta_g_kcal_per_mol": -26.5}
{"reaction": "CSc1ncsc1C + O[N+](=O)[O-] = CSc1nc([N+](=O)[O-])sc1C + O", "type": "nitration of the aromatic ring with nitric acid", "delta_h_kcal_per_mol": -24.8, "delta_g_kcal_per_mol": -23.4}
{"reaction": "CSc1ncsc1C + OO = Cc1scnc1S(C)=O + O", "type": "oxidation of the sulfur atom with hydrogen peroxide", "delta_h_kcal_per_mol": -49.4, "delta_g_kcal_per_mol": -47.3}
{"reaction": "CSc1ncsc1C + ClCl = CSc1ncsc1CCl + Cl", "type": "chlorination of a saturated carbon", "delta_h_kcal_per_mol": -26.6, "delta_g_kcal_per_mol": -25.5}